**Electron affinities of radicals, computed (isolated molecules, 298.15 K, ±3 kJ/mol)**

radical,anion,electron affinity (kJ/mol)
[CH2]S(=O)(=O)c1ccc2cccc(CO)c2c1,[CH2-]S(=O)(=O)c1ccc2cccc(CO)c2c1,246
CS(=O)(=O)c1ccc2cccc(C[O])c2c1,CS(=O)(=O)c1ccc2cccc(C[O-])c2c1,256